Tautomers (calculated, isolated molecules, 298.15 K, machine-learned potential, ±0.018 eV)

{"tautomer_a": "CSC=C(O)SC", "tautomer_b": "CSCC(=O)SC", "delta_h_a_to_b_ev": -0.799, "delta_g_a_to_b_ev": -0.781}
{"tautomer_a": "CSCSC(O)=CCl", "tautomer_b": "CSCSC(=O)CCl", "delta_h_a_to_b_ev": -0.595, "delta_g_a_to_b_ev": -0.596}
{"tautomer_a": "C=C(O)SCSC", "tautomer_b": "CSCSC(C)=O", "delta_h_a_to_b_ev": -0.814, "delta_g_a_to_b_ev": -0.854}
{"tautomer_a": "N#CCSC(O)=CCF", "tautomer_b": "N#CCSC(=O)CCF", "delta_h_a_to_b_ev": -0.754, "delta_g_a_to_b_ev": -0.757}
{"tautomer_a": "N=CC(O)SCB(O)O", "tautomer_b": "NCC(=O)SCB(O)O", "delta_h_a_to_b_ev": -0.797, "delta_g_a_to_b_ev": -0.782}
{"tautomer_a": "NC=C(O)SCB(O)O", "tautomer_b": "NCC(=O)SCB(O)O", "delta_h_a_to_b_ev": -0.629, "delta_g_a_to_b_ev": -0.642}
{"tautomer_a": "NCSC(O)=CC(=O)O", "tautomer_b": "NCSC(=O)CC(=O)O", "delta_h_a_to_b_ev": -0.188, "delta_g_a_to_b_ev": -0.217}
{"tautomer_a": "NCSC(=O)C=C(O)O", "tautomer_b": "NCSC(=O)CC(=O)O", "delta_h_a_to_b_ev": -0.377, "delta_g_a_to_b_ev": -0.398}